## Bond lengths and angles (computed, gas phase, atoms numbered as in the SMILES, hydrogens last)

### COc1ccc(/C(CC=O)=N\O)cc1

| bond | length (Å) |
| --- | --- |
| C1-O2 | 1.416 |
| O2-C3 | 1.355 |
| C3:C4 | 1.391 |
| C4:C5 | 1.392 |
| C5:C6 | 1.397 |
| C6-C7 | 1.475 |
| C7-C8 | 1.511 |
| C8-C9 | 1.511 |
| C9=O10 | 1.206 |
| C7=N11 | 1.286 |
| N11-O12 | 1.399 |
| C6:C13 | 1.406 |
| C13:C14 | 1.380 |
| C14:C3 | 1.397 |
| C1-H15 | 1.091 |
| C1-H16 | 1.091 |
| C1-H17 | 1.084 |
| C4-H18 | 1.078 |
| C5-H19 | 1.081 |
| C8-H20 | 1.087 |
| C8-H21 | 1.091 |
| C9-H22 | 1.104 |
| O12-H23 | 0.960 |
| C13-H24 | 1.076 |
| C14-H25 | 1.080 |

| angle | value (degrees) |
| --- | --- |
| C1-O2-C3 | 117.0 |
| O2-C3-C4 | 124.5 |
| O2-C3-C14 | 115.9 |
| C4-C3-C14 | 119.6 |
| C3-C4-C5 | 119.4 |
| C4-C5-C6 | 121.8 |
| C5-C6-C7 | 118.9 |
| C5-C6-C13 | 117.8 |
| C7-C6-C13 | 123.3 |
| C6-C7-C8 | 118.8 |
| C6-C7-N11 | 128.9 |
| C8-C7-N11 | 112.3 |
| C7-C8-C9 | 110.9 |
| C8-C9-O10 | 124.3 |

### COc1ccc(/C(CCC(=O)O)=N/O)cc1

| bond | length (Å) |
| --- | --- |
| C1-O2 | 1.415 |
| O2-C3 | 1.357 |
| C3:C4 | 1.389 |
| C4:C5 | 1.396 |
| C5:C6 | 1.391 |
| C6-C7 | 1.477 |
| C7-C8 | 1.502 |
| C8-C9 | 1.524 |
| C9-C10 | 1.501 |
| C10=O11 | 1.203 |
| C10-O12 | 1.349 |
| C7=N13 | 1.285 |
| N13-O14 | 1.405 |
| C6:C15 | 1.405 |
| C15:C16 | 1.378 |
| C16:C3 | 1.400 |
| C1-H17 | 1.091 |
| C1-H18 | 1.084 |
| C1-H19 | 1.091 |
| C4-H20 | 1.079 |
| C5-H21 | 1.081 |
| C8-H22 | 1.087 |
| C8-H23 | 1.086 |
| C9-H24 | 1.090 |
| C9-H25 | 1.092 |
| O12-H26 | 0.965 |
| O14-H27 | 0.959 |
| C15-H28 | 1.080 |
| C16-H29 | 1.080 |

| angle | value (degrees) |
| --- | --- |
| C1-O2-C3 | 116.9 |
| O2-C3-C4 | 124.6 |
| O2-C3-C16 | 115.8 |
| C4-C3-C16 | 119.6 |
| C3-C4-C5 | 119.5 |
| C4-C5-C6 | 121.6 |
| C5-C6-C7 | 121.1 |
| C5-C6-C15 | 117.9 |
| C7-C6-C15 | 120.9 |
| C6-C7-C8 | 121.0 |
| C6-C7-N13 | 116.3 |
| C8-C7-N13 | 122.7 |
| C7-C8-C9 | 110.5 |
| C8-C9-C10 | 112.2 |

### COc1ccc(/C(CCC(=O)O)=N\O)cc1

| bond | length (Å) |
| --- | --- |
| C1-O2 | 1.414 |
| O2-C3 | 1.358 |
| C3:C4 | 1.392 |
| C4:C5 | 1.393 |
| C5:C6 | 1.390 |
| C6-C7 | 1.479 |
| C7-C8 | 1.510 |
| C8-C9 | 1.517 |
| C9-C10 | 1.503 |
| C10=O11 | 1.204 |
| C10-O12 | 1.347 |
| C7=N13 | 1.280 |
| N13-O14 | 1.404 |
| C6:C15 | 1.400 |
| C15:C16 | 1.382 |
| C16:C3 | 1.396 |
| C1-H17 | 1.091 |
| C1-H18 | 1.091 |
| C1-H19 | 1.085 |
| C4-H20 | 1.079 |
| C5-H21 | 1.080 |
| C8-H22 | 1.092 |
| C8-H23 | 1.088 |
| C9-H24 | 1.087 |
| C9-H25 | 1.092 |
| O12-H26 | 0.965 |
| O14-H27 | 0.959 |
| C15-H28 | 1.082 |
| C16-H29 | 1.080 |

| angle | value (degrees) |
| --- | --- |
| C1-O2-C3 | 117.0 |
| O2-C3-C4 | 124.4 |
| O2-C3-C16 | 115.7 |
| C4-C3-C16 | 119.9 |
| C3-C4-C5 | 119.5 |
| C4-C5-C6 | 121.1 |
| C5-C6-C7 | 121.9 |
| C5-C6-C15 | 118.7 |
| C7-C6-C15 | 119.3 |
| C6-C7-C8 | 118.2 |
| C6-C7-N13 | 125.9 |
| C8-C7-N13 | 115.9 |
| C7-C8-C9 | 113.8 |
| C8-C9-C10 | 111.0 |